Reaction thermochemistry (calculated, isolated molecules, 298.15 K, ±0.6 kcal/mol)

reaction,heat of reaction (kcal/mol),Gibbs energy of reaction (kcal/mol)
C[Si](C)(C)C1CNC1 + ClCl (chlorine) -> C[Si](C)(CCl)C1CNC1 + Cl (hydrogen chloride),-25.4,-24.9
C[Si](C)(C)C1CNC1 + ClCl (chlorine) -> C[Si](C)(C)C1(Cl)CNC1 + Cl (hydrogen chloride),-32.5,-31.7
Cc1[nH]cnc1O + O[N+](=O)[O-] (nitric acid) -> Cc1[nH]c([N+](=O)[O-])nc1O + O (water),-27.8,-26.5
Cc1[nH]cnc1O + ClCl (chlorine) -> Cc1[nH]c(Cl)nc1O + Cl (hydrogen chloride),-27.2,-26.9
Cc1c(O)ccnc1N + ClCl (chlorine) -> Nc1nccc(O)c1CCl + Cl (hydrogen chloride),-28.5,-27.7
Cc1c(O)ccnc1N + ClCl (chlorine) -> Cc1c(N)ncc(Cl)c1O + Cl (hydrogen chloride),-29.9,-29.3
Cc1c(O)ccnc1N + O[N+](=O)[O-] (nitric acid) -> Cc1c(N)ncc([N+](=O)[O-])c1O + O (water),-35.1,-33.2
Cc1c(O)ccnc1N + ClCl (chlorine) -> Cc1c(O)cc(Cl)nc1N + Cl (hydrogen chloride),-31.1,-30.6